# Computed bonds broken and formed (gas phase, 298.15 K, bond dissociation enthalpies in kcal/mol, machine-learned potential, ±0.5 kcal/mol)

NC(=O)C1COC(C(=O)O)C1 + hydrogen, [H][H] → water, O + NC(=O)C1COC(C=O)C1; broken O-C in NC(=O)C1COC(C(=O)O)C1 109.6, H-H in hydrogen, [H][H] 104.1; formed O-H in water, O 118.6, C-H in NC(=O)C1COC(C=O)C1 89.5; ΔH 213.7 - 208.1 = 5.6 kcal/mol

NC(=O)C1COC(Cl)C1 + chloromethane, CCl → CNC(=O)C1COC(Cl)C1 + hydrogen chloride, Cl; broken N-H in NC(=O)C1COC(Cl)C1 112.8, C-Cl in chloromethane, CCl 83.6; formed N-C in CNC(=O)C1COC(Cl)C1 95.9, H-Cl in hydrogen chloride, Cl 103.0; ΔH 196.4 - 198.9 = -2.5 kcal/mol

NC(=O)C1COC(OO)C1 + hydrogen, [H][H] → OOC1CCCO1 + formamide, NC=O; broken C-C in NC(=O)C1COC(OO)C1 85.6, H-H in hydrogen, [H][H] 104.1; formed C-H in OOC1CCCO1 98.6, C-H in formamide, NC=O 93.8; ΔH 189.7 - 192.4 = -2.7 kcal/mol